Relaxed molecules: calculated positions (Å); atoms in the order of the SMILES, hydrogens last

COC(=O)/C=C/C=C\C=C/CN

Bonds of each atom but hydrogen, with their lengths:
C1: O2 1.430, H13 1.087, H14 1.085, H15 1.087
O2: C1 1.430, C3 1.345
C3: O2 1.345, O4 1.208, C5 1.473
O4: C3 1.208
C5: C3 1.473, C6 1.343, H16 1.082
C6: C5 1.343, C7 1.444, H17 1.082
C7: C6 1.444, C8 1.352, H18 1.083
C8: C7 1.352, C9 1.449, H19 1.081
C9: C8 1.449, C10 1.347, H20 1.082
C10: C9 1.347, C11 1.500, H21 1.085
C11: C10 1.500, N12 1.466, H22 1.088, H23 1.089
N12: C11 1.466, H24 1.013, H25 1.012

Double bonds: C3=O4, C5=C6, C7=C8, C9=C10

Angles: C1–O2–C3 114°, O2–C3–O4 123°, O2–C3–C5 111°, O4–C3–C5 126°, C3–C5–C6 120°, C5–C6–C7 123°, C6–C7–C8 126°, C7–C8–C9 126°, C8–C9–C10 125°, C9–C10–C11 127°, C10–C11–N12 114°

atom x y z
C1 2.212 1.926 -4.953
O2 1.552 2.259 -3.729
C3 1.255 1.200 -2.954
O4 1.522 0.061 -3.256
C5 0.573 1.626 -1.720
C6 0.188 0.716 -0.811
C7 -0.490 1.064 0.416
C8 -0.895 0.193 1.368
C9 -0.703 -1.243 1.334
C10 -1.127 -2.110 2.273
C11 -1.851 -1.786 3.546
N12 -1.062 -2.038 4.756
H13 1.584 1.275 -5.556
H14 2.383 2.870 -5.459
H15 3.153 1.421 -4.750
H16 0.400 2.685 -1.584
H17 0.402 -0.322 -1.031
H18 -0.687 2.118 0.571
H19 -1.399 0.608 2.230
H20 -0.166 -1.650 0.488
H21 -0.895 -3.160 2.127
H22 -2.172 -0.747 3.564
H23 -2.755 -2.390 3.613
H24 -0.843 -3.024 4.828
H25 -0.175 -1.555 4.687

C(=COc1ccccc1)=C[C@H]1CO1

Bonds of each atom but hydrogen, with their lengths:
C1: C2 1.310, C10 1.310
C2: C1 1.310, O3 1.375, H14 1.079
O3: C2 1.375, C4 1.386
C4: O3 1.386, C5 1.387, C9 1.387
C5: C4 1.387, C6 1.391, H15 1.081
C6: C5 1.391, C7 1.392, H16 1.081
C7: C6 1.392, C8 1.391, H17 1.080
C8: C7 1.391, C9 1.390, H18 1.081
C9: C4 1.387, C8 1.390, H19 1.081
C10: C1 1.310, C11 1.478, H20 1.086
C11: C10 1.478, C12 1.465, O13 1.434, H21 1.083
C12: C11 1.465, O13 1.427, H22 1.082, H23 1.083
O13: C11 1.434, C12 1.427

Double bonds: C1=C2, C1=C10
Aromatic bonds: C4:C5, C4:C9, C5:C6, C6:C7, C7:C8, C8:C9

Angles: C2–C1–C10 179°, C1–C2–O3 126°, C2–O3–C4 115°, O3–C4–C5 119°, O3–C4–C9 119°, C5–C4–C9 121°, C4–C5–C6 119°, C5–C6–C7 120°, C6–C7–C8 120°, C7–C8–C9 120°, C4–C9–C8 119°, C1–C10–C11 123°, C10–C11–C12 120°, C10–C11–O13 116°, C12–C11–O13 59°, C11–C12–O13 59°, C11–O13–C12 62°

atom x y z
C1 1.381 0.128 -1.396
C2 0.727 -0.346 -2.427
O3 -0.480 -1.003 -2.377
C4 -1.039 -1.090 -1.112
C5 -1.844 -0.058 -0.653
C6 -2.427 -0.164 0.605
C7 -2.202 -1.291 1.390
C8 -1.393 -2.317 0.913
C9 -0.805 -2.220 -0.343
C10 2.021 0.625 -0.367
C11 1.788 1.991 0.146
C12 1.922 2.275 1.577
O13 2.943 2.667 0.661
H14 1.092 -0.272 -3.440
H15 -2.006 0.807 -1.280
H16 -3.060 0.633 0.970
H17 -2.658 -1.370 2.366
H18 -1.221 -3.196 1.518
H19 -0.172 -3.004 -0.735
H20 2.756 0.033 0.170
H21 1.129 2.615 -0.445
H22 1.355 3.088 2.011
H23 2.194 1.469 2.248